Bond dissociation enthalpy by substituent (calculated, gas phase, 298.15 K, machine-learned potential, ±0.6 kcal/mol)

{"substituent": "dihydroxyboryl", "molecule": "O=[N+]([O-])c1ccc(BCB(O)O)cc1", "product": "O=[N+]([O-])c1ccc(B[CH]B(O)O)cc1 + [H]", "bond_dissociation_enthalpy_kcal_per_mol": 94.3}
{"substituent": "methylsulfinyl", "molecule": "CS(=O)CBc1ccc([N+](=O)[O-])cc1", "product": "CS(=O)[CH]Bc1ccc([N+](=O)[O-])cc1 + [H]", "bond_dissociation_enthalpy_kcal_per_mol": 88.2}
{"substituent": "H", "molecule": "CBc1ccc([N+](=O)[O-])cc1", "product": "[CH2]Bc1ccc([N+](=O)[O-])cc1 + [H]", "bond_dissociation_enthalpy_kcal_per_mol": 94.9}
{"substituent": "2-oxopropyl", "molecule": "CC(=O)CCBc1ccc([N+](=O)[O-])cc1", "product": "CC(=O)C[CH]Bc1ccc([N+](=O)[O-])cc1 + [H]", "bond_dissociation_enthalpy_kcal_per_mol": 89.6}
{"substituent": "nitro", "molecule": "O=[N+]([O-])CBc1ccc([N+](=O)[O-])cc1", "product": "O=[N+]([O-])[CH]Bc1ccc([N+](=O)[O-])cc1 + [H]", "bond_dissociation_enthalpy_kcal_per_mol": 93.9}
{"substituent": "2-hydroxyethyl", "molecule": "O=[N+]([O-])c1ccc(BCCCO)cc1", "product": "O=[N+]([O-])c1ccc(B[CH]CCO)cc1 + [H]", "bond_dissociation_enthalpy_kcal_per_mol": 88.6}
{"substituent": "chloro", "molecule": "O=[N+]([O-])c1ccc(BCCl)cc1", "product": "O=[N+]([O-])c1ccc(B[CH]Cl)cc1 + [H]", "bond_dissociation_enthalpy_kcal_per_mol": 86.2}